Computed geometry (isolated molecules, Å, at the energy minimum)

20
C6H12N2
C 0.5580 -0.1818 -0.3985
H 2.0141 1.0760 -1.3922
H 2.7242 -0.2631 -0.4924
H 0.4594 -1.2468 -0.1611
H -0.3788 -0.2274 -2.3168
H -0.6065 1.2841 -1.4482
H -2.6239 0.0082 -1.4541
C -0.5903 0.1973 -1.3285
H -1.9066 -1.2263 -0.6847
C -0.6042 0.3637 1.8640
H -0.4352 0.8829 2.8068
N -0.9146 -2.1933 2.3367
C 1.8840 0.0260 -1.1224
H -1.5285 0.7250 1.4215
C -0.7887 -1.0588 2.1495
H 1.4983 0.3485 1.4457
C 0.5773 0.5992 0.9156
H 1.9292 -0.5622 -2.0380
H 0.6219 1.6688 0.6954
N -1.8890 -0.2201 -0.7985
SMILES: C[C@H](CN)CCC#N

21
C5H14N2
C -0.2241 -0.5644 0.7754
H 0.6686 0.2662 -0.9752
C -0.0191 0.5991 -0.1922
N -1.8303 -0.1014 -1.7029
H 1.5275 1.5627 0.9938
H -2.7323 0.1346 -2.0925
H -0.0965 2.1900 1.2707
H -1.1894 1.9239 -1.4084
H 0.8251 -2.0092 1.9555
N 1.6364 -1.9346 -0.0286
H -2.0827 1.1803 -0.0867
H 2.4772 -2.4388 0.2174
H 1.7907 -0.5987 1.5517
C 1.0531 -1.2978 1.1539
H 0.7804 2.6172 -0.1998
H -0.7053 -0.1908 1.6848
H -1.2032 -0.2384 -2.4856
H -0.9149 -1.2788 0.3219
C 0.5854 1.8099 0.5065
C -1.3338 0.9857 -0.8592
H 0.9870 -2.6166 -0.4003
SMILES: C[C@H](CN)CCN

24
C6H16NP
H 2.6835 -2.2295 -0.1661
H -1.2753 -1.5910 0.7838
C 0.2288 0.6527 -0.1877
H -2.7978 -1.0040 0.1253
H 2.1700 -1.0965 -1.4332
C -1.8207 -0.6863 0.4917
H -2.2778 1.7944 -0.5960
P 1.3425 -0.4467 0.7887
H 3.1072 0.9629 -0.1832
H -0.0097 1.5105 0.4479
H -0.8363 -0.7687 -1.3879
N -2.0303 0.2259 1.6166
C 1.8559 -1.6202 -0.5280
H 0.7740 1.0387 -1.0551
C 2.8296 0.6291 0.8181
H 3.6661 0.0858 1.2559
H -1.4288 1.5550 -2.1295
H -1.1894 0.2617 2.1799
C -1.0791 0.0057 -0.6530
H 1.0322 -2.2893 -0.7733
H 2.6343 1.5020 1.4400
H -2.7583 -0.1300 2.2201
H -2.8568 0.5890 -1.7496
C -1.9635 1.0489 -1.3254
SMILES: C[C@H](CN)CP(C)C

26
C10H14FN
C -0.3653 -0.3737 -1.3409
C 0.8293 1.7500 -0.6648
H 1.9151 3.5061 -0.0148
H -2.2655 -1.5427 1.3289
C 0.7435 0.3578 -0.6340
C 2.7717 1.6905 0.7118
N -0.7309 -2.7312 0.4137
H -2.5275 1.3020 -0.9563
H -0.6280 -0.9043 1.3968
H -0.6630 0.1910 -2.2269
C 1.8405 2.4291 0.0070
F 3.7555 2.3365 1.3645
H -0.5358 -3.2624 1.2517
C -1.6196 -0.6094 -0.4811
H -1.6476 1.2836 0.5715
H 0.0985 2.3163 -1.2273
C 2.7303 0.3097 0.7622
H 3.4841 -0.2287 1.3174
H 0.0082 -1.3394 -1.6784
H -3.2253 0.5052 0.4539
C -1.3330 -1.4437 0.7606
C 1.7102 -0.3488 0.0849
H -2.3193 -1.1771 -1.1053
H -1.3853 -3.2832 -0.1270
C -2.2947 0.6958 -0.0805
H 1.6538 -1.4290 0.1123
SMILES: C[C@H](CN)Cc1ccc(F)cc1

23
C9H12FN
C -1.0842 -0.6197 -0.4885
H 0.7915 3.6445 0.0445
H -1.6895 -0.0617 -1.2060
H 0.9556 -1.7209 -2.8933
H 2.2841 0.5450 2.5659
H -0.7705 2.0251 -1.0225
H 0.7266 -1.0729 1.5176
H -2.7106 -1.9558 0.0120
C -0.1449 0.3626 0.1721
C 1.6075 0.8512 1.7820
C -0.3058 -1.6643 -1.2841
C 0.7282 -0.0434 1.1846
C 0.7617 2.6103 0.3533
H -1.0162 -2.3493 -1.7495
H 1.1740 -0.4228 -1.9411
N 0.4680 -1.0266 -2.3438
C -2.0084 -1.2952 0.5205
H -1.4421 -1.8947 1.2339
H -2.5768 -0.5561 1.0826
F 2.4529 3.0376 1.9261
H 0.3031 -2.2549 -0.5862
C -0.1092 1.6958 -0.2325
C 1.6050 2.1662 1.3524
SMILES: C[C@H](CN)c1ccc(F)cc1